Enthalpies of homolysis, computed (gas phase, 298.15 K, some bonds left out, machine-learned potential, ±0.5 kcal/mol):

**N#CC1NCCCS1**

bond	radicals formed	enthalpy of homolysis (kcal/mol)
C-H	N#C[C]1NCCCS1 + [H]	80.7
C-H	N#CC1N[CH]CCS1 + [H]	93.7
C-H	N#CC1NCC[CH]S1 + [H]	93.8
N-H	N#CC1[N]CCCS1 + [H]	95.0
C-H	N#CC1NC[CH]CS1 + [H]	98.1
C-C	[C]#N + [CH]1NCCCS1	106.5

**OCC1CCN(Cl)C1**

bond	radicals formed	enthalpy of homolysis (kcal/mol)
Cl-N	OCC1CC[N]C1 + [Cl]	57.3
C-C	[CH2]O + ClN1C[CH]CC1	86.1
C-H	O[CH]C1CCN(Cl)C1 + [H]	94.4
C-O	[OH] + [CH2]C1CCN(Cl)C1	96.0
C-H	OC[C]1CCN(Cl)C1 + [H]	98.5
C-H	OCC1[CH]CN(Cl)C1 + [H]	98.7
O-H	[O]CC1CCN(Cl)C1 + [H]	106.0

**Nc1n[nH]c(O)n1**

bond	radicals formed	enthalpy of homolysis (kcal/mol)
O-H	Nc1n[nH]c([O])n1 + [H]	77.8
N-H	NC1=N[N]C(O)=N1 + [H]	87.2
N-H	[NH]c1n[nH]c(O)n1 + [H]	93.8
C-N	[NH2] + Oc1n[c]n[nH]1	113.8
C-O	Nc1n[c][nH]n1 + [OH]	120.8

**CN(C)c1cnon1**

bond	radicals formed	enthalpy of homolysis (kcal/mol)
C-N	[CH3] + C[N]c1cnon1	74.7
C-H	[CH2]N(C)c1cnon1 + [H]	92.6
C-N	C[N]C + [c]1cnon1	104.8
C-H	CN(C)c1[c]non1 + [H]	118.2

**OB(O)C1CCCOC1**

bond	radicals formed	enthalpy of homolysis (kcal/mol)
C-H	OB(O)C1[CH]CCOC1 + [H]	94.9
C-H	OB(O)[C]1CCCOC1 + [H]	95.3
C-H	OB(O)C1[CH]OCCC1 + [H]	96.7
C-H	OB(O)C1CC[CH]OC1 + [H]	96.9
C-H	OB(O)C1C[CH]COC1 + [H]	100.1
C-B	O[B]O + [CH]1CCCOC1	101.5
O-H	[O]B(O)C1CCCOC1 + [H]	115.4
B-O	[OH] + O[B]C1CCCOC1	150.6

**O=CC1C=CCC1**

bond	radicals formed	enthalpy of homolysis (kcal/mol)
C-C	[CH]=O + [CH]1C=CCC1	67.4
C-H	O=C[C]1C=CCC1 + [H]	75.0
C-H	O=CC1C=C[CH]C1 + [H]	84.0
C-H	O=[C]C1C=CCC1 + [H]	88.8
C-H	O=CC1[CH]CC=C1 + [H]	96.6
C-H	O=CC1C=[C]CC1 + [H]	113.7
C-H	O=CC1[C]=CCC1 + [H]	114.4

**Oc1cccnc1F**

bond	radicals formed	enthalpy of homolysis (kcal/mol)
O-H	[O]c1cccnc1F + [H]	89.7
C-H	Oc1cc[c]nc1F + [H]	110.2
C-O	[OH] + Fc1[c]cccn1	112.9
C-H	Oc1c[c]cnc1F + [H]	114.4
C-H	Oc1[c]ccnc1F + [H]	115.1
C-F	Oc1[c]nccc1 + [F]	125.0

**CP(C)(=O)CC[N+](=O)[O-]**

bond	radicals formed	enthalpy of homolysis (kcal/mol)
C-N	[CH2]CP(C)(C)=O + O=[N+][O-]	60.4
C-P	C[P](C)=O + [CH2]C[N+](=O)[O-]	85.6
C-P	[CH3] + C[P](=O)CC[N+](=O)[O-]	86.9
C-C	[CH2]P(C)(C)=O + [CH2][N+](=O)[O-]	90.1
C-H	CP(C)(=O)C[CH][N+](=O)[O-] + [H]	94.5
C-H	CP(C)(=O)[CH]C[N+](=O)[O-] + [H]	99.1
C-H	[CH2]P(C)(=O)CC[N+](=O)[O-] + [H]	103.1